Conformers, calculated (gas phase, atoms numbered as in the SMILES, hydrogens last, from a machine-learned potential, ±0.004 eV):

COC(=O)CC(S)=C=O

conformer: shape | relative energy (eV)
1: C1-O2-C3-O4 1°; O2-C3-C5-C6 -171°; C3-C5-C6-S7 67°; C5-C6-S7-H15 -78° | 0.000
2: C1-O2-C3-O4 2°; O2-C3-C5-C6 41°; C3-C5-C6-S7 54°; C5-C6-S7-H15 85° | 0.071

C=C[C@@H](OC(=O)CC(=O)O)S(C)(=O)=O

1: C1-C2-C3-O4 134°; C2-C3-O4-C5 -137°; C3-O4-C5-O6 -3°; O4-C5-C7-C8 86°; C5-C7-C8-O9 2° | 0.000
2: C1-C2-C3-O4 2°; C2-C3-O4-C5 -136°; C3-O4-C5-O6 11°; O4-C5-C7-C8 87°; C5-C7-C8-O9 111° | 0.060
3: C1-C2-C3-O4 2°; C2-C3-O4-C5 -133°; C3-O4-C5-O6 9°; O4-C5-C7-C8 -163°; C5-C7-C8-O9 -110° | 0.061
4: C1-C2-C3-O4 134°; C2-C3-O4-C5 -140°; C3-O4-C5-O6 -9°; O4-C5-C7-C8 -82°; C5-C7-C8-O9 -1° | 0.081
5: C1-C2-C3-O4 130°; C2-C3-O4-C5 -142°; C3-O4-C5-O6 5°; O4-C5-C7-C8 -81°; C5-C7-C8-O9 0° | 0.096

O=C(Nc1nnns1)c1ncnn1CO[C@@H]1CC[C@@H](Br)CO1

1: O1-C2-N3-C4 1°; C2-N3-C4-N5 179°; O1-C2-C9-N10 -179°; N12-N13-C14-O15 79°; N13-C14-O15-C16 86°; O15 on C16 equatorial; Br20 on C19 equatorial | 0.000
2: O1-C2-N3-C4 1°; C2-N3-C4-N5 178°; O1-C2-C9-N10 166°; N12-N13-C14-O15 74°; N13-C14-O15-C16 86°; O15 on C16 equatorial; Br20 on C19 equatorial | 0.025
3: O1-C2-N3-C4 -2°; C2-N3-C4-N5 -178°; O1-C2-C9-N10 -169°; N12-N13-C14-O15 -81°; N13-C14-O15-C16 -82° | 0.155
4: O1-C2-N3-C4 -2°; C2-N3-C4-N5 -180°; O1-C2-C9-N10 -178°; N12-N13-C14-O15 -96°; N13-C14-O15-C16 179° | 0.166
5: O1-C2-N3-C4 0°; C2-N3-C4-N5 -180°; O1-C2-C9-N10 -179°; N12-N13-C14-O15 -97°; N13-C14-O15-C16 -178° | 0.183

O=C(Nc1nnns1)c1ncnn1CO[C@@H]1CC[C@H](Br)CO1

1: O1-C2-N3-C4 -1°; C2-N3-C4-N5 -179°; O1-C2-C9-N10 -169°; N12-N13-C14-O15 -81°; N13-C14-O15-C16 -84°; O15 on C16 equatorial; Br20 on C19 axial | 0.000
2: O1-C2-N3-C4 0°; C2-N3-C4-N5 -179°; O1-C2-C9-N10 171°; N12-N13-C14-O15 98°; N13-C14-O15-C16 -59°; O15 on C16 equatorial; Br20 on C19 axial | 0.090
3: O1-C2-N3-C4 0°; C2-N3-C4-N5 -180°; O1-C2-C9-N10 170°; N12-N13-C14-O15 100°; N13-C14-O15-C16 -60°; O15 on C16 equatorial; Br20 on C19 axial | 0.090
4: O1-C2-N3-C4 0°; C2-N3-C4-N5 180°; O1-C2-C9-N10 -176°; N12-N13-C14-O15 -87°; N13-C14-O15-C16 87° | 0.136
5: O1-C2-N3-C4 0°; C2-N3-C4-N5 -180°; O1-C2-C9-N10 175°; N12-N13-C14-O15 102°; N13-C14-O15-C16 -63° | 0.152